Computed electron affinities of radicals (isolated molecules, 298.15 K, ±0.02 eV)

| radical | anion | electron affinity (eV) |
| --- | --- | --- |
| C1CCC2CCNCCC2[N]C1 | C1CCC2CCNCCC2[N-]C1 | 0.840 |
| C1CCC2CC[N]CCC2NC1 | C1CCC2CC[N-]CCC2NC1 | 0.918 |
| O=C[C](O)C(O)Cc1ccc(Cl)cc1 | O=C[C-](O)C(O)Cc1ccc(Cl)cc1 | 2.064 |
| CC(=O)[C]1CCN(C=O)C(=O)C1 | CC(=O)[C-]1CCN(C=O)C(=O)C1 | 2.182 |
| Cc1ccc(CC([NH])(C#N)CCl)cc1 | Cc1ccc(CC([NH-])(C#N)CCl)cc1 | 2.283 |
| CS(=O)(=O)[CH]SCN | CS(=O)(=O)[CH-]SCN | 2.445 |
| O=C1NC(c2ccc(C(F)(F)F)cc2)[C]1Br | O=C1NC(c2ccc(C(F)(F)F)cc2)[C-]1Br | 2.489 |
| CC(=O)C1[CH]C(=O)N(C=O)CC1 | CC(=O)C1[CH-]C(=O)N(C=O)CC1 | 2.498 |
| [CH2]C(=O)C1CCN(C=O)C(=O)C1 | [CH2-]C(=O)C1CCN(C=O)C(=O)C1 | 2.504 |
| [CH2]S(=O)(=O)CSCN | [CH2-]S(=O)(=O)CSCN | 2.553 |
| [O]C(Cc1ccc(Cl)cc1)C(O)C=O | O=CC(O)C([O-])Cc1ccc(Cl)cc1 | 3.241 |
| [O]C(C=O)C(O)Cc1ccc(Cl)cc1 | O=CC([O-])C(O)Cc1ccc(Cl)cc1 | 3.300 |
| O=C1[N]C(c2ccc(C(F)(F)F)cc2)C1Br | O=C1[N-]C(c2ccc(C(F)(F)F)cc2)C1Br | 3.744 |
| COC(=O)[N]C(=O)c1nnns1 | COC(=O)[N-]C(=O)c1nnns1 | 4.470 |